Calculated acidities (isolated molecules, 298.15 K, from a machine-learned potential, ±2 kJ/mol)

COC(=O)CNc1cccc(CO)c1

| ion formed | atom | deprotonation enthalpy (kJ/mol) |
| --- | --- | --- |
| COC(=O)C[N-]c1cccc(CO)c1 | N | 1497 |
| COC(=O)[CH-]Nc1cccc(CO)c1 | C | 1504 |
| COC(=O)CNc1cccc(C[O-])c1 | O | 1543 |

COC(=O)CNc1cccc(F)c1

| ion formed | atom | deprotonation enthalpy (kJ/mol) |
| --- | --- | --- |
| COC(=O)C[N-]c1cccc(F)c1 | N | 1493 |
| COC(=O)[CH-]Nc1cccc(F)c1 | C | 1501 |